Conformers, calculated (gas phase, atoms numbered as in the SMILES, hydrogens last, ±0.4 kJ/mol):

N#C[C@](N)(Cc1ccc(C(F)(F)F)cc1)[N+](=O)[O-]

{"conformer": "1", "shape": "C2-C3-N4-H19 179°; C2-C3-C5-C6 -179°; C3-C5-C6-C7 -91°; C8-C9-C10-F11 35°; C2-C3-N16-O17 57°", "relative_energy_kj_per_mol": 0.0}
{"conformer": "2", "shape": "C2-C3-N4-H19 175°; C2-C3-C5-C6 -62°; C3-C5-C6-C7 -92°; C8-C9-C10-F11 31°; C2-C3-N16-O17 -168°", "relative_energy_kj_per_mol": 4.9}
{"conformer": "3", "shape": "C2-C3-N4-H19 172°; C2-C3-C5-C6 59°; C3-C5-C6-C7 -90°; C8-C9-C10-F11 28°; C2-C3-N16-O17 40°", "relative_energy_kj_per_mol": 7.7}
{"conformer": "4", "shape": "C2-C3-N4-H19 53°; C2-C3-C5-C6 69°; C3-C5-C6-C7 -86°; C8-C9-C10-F11 -150°; C2-C3-N16-O17 -78°", "relative_energy_kj_per_mol": 13.8}
{"conformer": "5", "shape": "C2-C3-N4-H19 51°; C2-C3-C5-C6 69°; C3-C5-C6-C7 -86°; C8-C9-C10-F11 42°; C2-C3-N16-O17 108°", "relative_energy_kj_per_mol": 13.9}

C/N=C(/CS(C)(=O)=O)OC

{"conformer": "1", "shape": "N2-C3-C4-S5 -88°; C3-C4-S5-C6 68°; N2-C3-O9-C10 178°", "relative_energy_kj_per_mol": 0.0}
{"conformer": "2", "shape": "N2-C3-C4-S5 -89°; C3-C4-S5-C6 76°; N2-C3-O9-C10 52°", "relative_energy_kj_per_mol": 11.9}
{"conformer": "3", "shape": "N2-C3-C4-S5 123°; C3-C4-S5-C6 86°; N2-C3-O9-C10 -53°", "relative_energy_kj_per_mol": 17.3}
{"conformer": "4", "shape": "N2-C3-C4-S5 -101°; C3-C4-S5-C6 165°; N2-C3-O9-C10 -161°", "relative_energy_kj_per_mol": 17.4}